Conformers (calculated, gas phase, atoms numbered as in the SMILES, hydrogens last, from a machine-learned potential, ±0.4 kJ/mol):

O=C(O)/C=C/C(=O)CCO

conformer	shape	relative energy (kJ/mol)
1	O1-C2-O3-H11 0°; O1-C2-C4-C5 -1°; C4-C5-C6-O7 3°; C5-C6-C8-C9 177°; C6-C8-C9-O10 63°; hydrogen bond O10-H···O7 2.19 Å	0.00
2	O1-C2-O3-H11 0°; O1-C2-C4-C5 -1°; C4-C5-C6-O7 178°; C5-C6-C8-C9 -177°; C6-C8-C9-O10 -65°; hydrogen bond O10-H···O7 2.18 Å	0.54
3	O1-C2-O3-H11 0°; O1-C2-C4-C5 179°; C4-C5-C6-O7 -179°; C5-C6-C8-C9 177°; C6-C8-C9-O10 64°; hydrogen bond O10-H···O7 2.18 Å	0.93
4	O1-C2-O3-H11 0°; O1-C2-C4-C5 -180°; C4-C5-C6-O7 1°; C5-C6-C8-C9 177°; C6-C8-C9-O10 63°; hydrogen bond O10-H···O7 2.18 Å	1.85

18
O=C(O)/C=C/C(=O)CCO conformer 1, 0.00 kJ/mol
O 0.6873 -0.0508 -3.7113
C 1.4998 -0.4200 -2.9033
O 2.7228 -0.8694 -3.2393
C 1.3019 -0.4454 -1.4359
C 0.1529 -0.0204 -0.9066
C -0.0728 -0.0466 0.5660
O 0.8008 -0.4071 1.3321
C -1.4295 0.3972 1.0462
C -1.5899 0.2666 2.5489
O -0.6912 1.0993 3.2516
H 2.7769 -0.8218 -4.2021
H 2.1022 -0.8136 -0.8103
H -0.6358 0.3424 -1.5536
H -2.1870 -0.1892 0.5173
H -1.5715 1.4361 0.7348
H -2.5914 0.5766 2.8390
H -1.4625 -0.7791 2.8406
H 0.1869 0.7451 3.0857

18
O=C(O)/C=C/C(=O)CCO conformer 2, 0.54 kJ/mol
O -2.8772 -1.7980 1.8754
C -2.8121 -1.0954 0.9018
O -3.8885 -0.7271 0.1807
C -1.5691 -0.5233 0.3319
C -0.3924 -0.7578 0.9197
C 0.9014 -0.2231 0.4303
O 1.9155 -0.4675 1.0595
C 0.9349 0.6145 -0.8261
C 2.3511 1.0048 -1.2117
O 2.9520 1.8452 -0.2495
H -4.6552 -1.1289 0.6085
H -1.6681 0.0794 -0.5591
H -0.3463 -1.3651 1.8148
H 0.4580 0.0573 -1.6366
H 0.3345 1.5121 -0.6590
H 2.9493 0.1041 -1.3709
H 2.3309 1.5653 -2.1438
H 3.0813 1.3034 0.5340

18
O=C(O)/C=C/C(=O)CCO conformer 3, 0.93 kJ/mol
O 1.5039 -3.6829 0.7837
C 0.5269 -2.9899 0.9104
O -0.5927 -3.4023 1.5322
C 0.4409 -1.6059 0.3975
C -0.6444 -0.8355 0.5252
C -0.7321 0.5558 0.0157
O -1.7572 1.1862 0.2056
C 0.4431 1.1603 -0.7146
C 0.1393 2.5590 -1.2223
O -0.0907 3.4690 -0.1674
H -0.4228 -4.3079 1.8192
H 1.3405 -1.2646 -0.0934
H -1.5307 -1.2012 1.0251
H 1.2960 1.1901 -0.0322
H 0.7203 0.5042 -1.5439
H -0.7153 2.5261 -1.9024
H 0.9963 2.9364 -1.7757
H -0.9212 3.2032 0.2373

18
O=C(O)/C=C/C(=O)CCO conformer 4, 1.85 kJ/mol
O 0.6896 3.9894 -1.7422
C 0.9268 2.8185 -1.5936
O 1.9180 2.1826 -2.2511
C 0.1698 1.9385 -0.6802
C 0.4392 0.6411 -0.5122
C -0.3624 -0.1897 0.4319
O -1.2961 0.2822 1.0520
C 0.0426 -1.6351 0.5653
C -0.7871 -2.3818 1.5929
O -2.1505 -2.4403 1.2284
H 2.3350 2.8480 -2.8120
H -0.6359 2.4109 -0.1366
H 1.2461 0.1686 -1.0559
H -0.0584 -2.1018 -0.4189
H 1.1071 -1.6707 0.8165
H -0.6652 -1.9128 2.5728
H -0.4408 -3.4102 1.6669
H -2.4778 -1.5375 1.2762

O=C(O)/C=C\C(=O)CCO

conformer	shape	relative energy (kJ/mol)
1	O1-C2-O3-H11 1°; O1-C2-C4-C5 -2°; C4-C5-C6-O7 -101°; C5-C6-C8-C9 -170°; C6-C8-C9-O10 -66°; hydrogen bond O10-H···O7 2.15 Å	0.00
2	O1-C2-O3-H11 1°; O1-C2-C4-C5 -4°; C4-C5-C6-O7 -96°; C5-C6-C8-C9 172°; C6-C8-C9-O10 66°; hydrogen bond O10-H···O7 2.24 Å	4.31
3	O1-C2-O3-H11 -1°; O1-C2-C4-C5 31°; C4-C5-C6-O7 59°; C5-C6-C8-C9 107°; C6-C8-C9-O10 -67°; hydrogen bond O10-H···O1 1.92 Å	5.51
4	O1-C2-O3-H11 -179°; O1-C2-C4-C5 172°; C4-C5-C6-O7 10°; C5-C6-C8-C9 -94°; C6-C8-C9-O10 62°; hydrogen bond O3-H···O7 1.63 Å	7.74

18
O=C(O)/C=C\C(=O)CCO conformer 1, 0.00 kJ/mol
O 1.8080 0.1359 -0.7053
C 1.6049 1.2533 -1.1126
O 2.5805 2.0566 -1.5713
C 0.2841 1.9103 -1.1691
C -0.8195 1.2653 -0.7867
C -0.8678 -0.1572 -0.3047
O -1.2420 -1.0233 -1.0676
C -0.5601 -0.4163 1.1461
C -0.4113 -1.8986 1.4428
O -1.6263 -2.6012 1.2718
H 3.4021 1.5529 -1.5116
H 0.2463 2.9207 -1.5472
H -1.7804 1.7608 -0.8570
H 0.3413 0.1338 1.4173
H -1.3864 0.0000 1.7312
H 0.3762 -2.3130 0.8087
H -0.1172 -2.0354 2.4811
H -1.8325 -2.5446 0.3340

18
O=C(O)/C=C\C(=O)CCO conformer 2, 4.31 kJ/mol
O 0.7753 1.2630 1.3077
C 1.1502 0.3576 2.0100
O 1.9506 0.5354 3.0766
C 0.8042 -1.0653 1.8198
C -0.0393 -1.4465 0.8595
C -0.7479 -0.5332 -0.1007
O -1.8806 -0.1745 0.1412
C -0.0393 -0.1988 -1.3868
C -0.9319 0.5616 -2.3521
O -1.2686 1.8442 -1.8701
H 2.1220 1.4839 3.1347
H 1.2465 -1.7796 2.4978
H -0.2816 -2.4975 0.7508
H 0.3100 -1.1347 -1.8342
H 0.8463 0.3877 -1.1352
H -0.4047 0.7142 -3.2914
H -1.8304 -0.0259 -2.5599
H -1.7806 1.7085 -1.0677

18
O=C(O)/C=C\C(=O)CCO conformer 3, 5.51 kJ/mol
O -0.2801 -1.2775 1.4725
C -1.2767 -0.6185 1.6520
O -2.2442 -0.9915 2.5010
C -1.5782 0.6898 1.0299
C -1.1510 1.0296 -0.1872
C -0.4239 0.1226 -1.1319
O -0.9292 -0.9151 -1.4993
C 0.9398 0.5588 -1.6104
C 2.0250 -0.2795 -0.9310
O 2.1038 -0.0310 0.4547
H -1.9730 -1.8409 2.8731
H -2.1662 1.3740 1.6241
H -1.3524 2.0288 -0.5555
H 0.9832 0.3940 -2.6878
H 1.1145 1.6124 -1.3940
H 2.9915 -0.0152 -1.3553
H 1.8379 -1.3362 -1.1361
H 1.3792 -0.5047 0.8813

18
O=C(O)/C=C\C(=O)CCO conformer 4, 7.74 kJ/mol
O -2.1916 3.2590 1.7473
C -1.3282 2.4704 1.4510
O -0.1545 2.4544 2.0654
C -1.6208 1.4811 0.3613
C -0.8658 0.5814 -0.2937
C 0.5674 0.2535 -0.1251
O 1.2575 0.6674 0.7963
C 1.1808 -0.6803 -1.1403
C 1.1309 -2.1076 -0.6227
O -0.2405 -2.4440 -0.4693
H 0.4326 1.7657 1.6814
H -2.6565 1.5612 0.0595
H -1.3590 0.0003 -1.0610
H 0.6533 -0.6230 -2.0911
H 2.2193 -0.3863 -1.2793
H 1.6213 -2.7728 -1.3359
H 1.6581 -2.1649 0.3322
H -0.3043 -3.3154 -0.0761

Cc1ccc(C/N=C/[Si](C)(C)C)cc1

conformer	shape	relative energy (kJ/mol)
1	C4-C5-C6-N7 130°; C5-C6-N7-C8 -122°; N7-C8-Si9-C10 116°	0.00
2	C4-C5-C6-N7 -102°; C5-C6-N7-C8 117°; N7-C8-Si9-C10 -119°	0.22
3	C4-C5-C6-N7 -125°; C5-C6-N7-C8 117°; N7-C8-Si9-C10 98°	0.41
4	C4-C5-C6-N7 127°; C5-C6-N7-C8 -119°; N7-C8-Si9-C10 32°	0.70
5	C4-C5-C6-N7 -178°; C5-C6-N7-C8 120°; N7-C8-Si9-C10 -36°	2.34

Cc1ccc(C/N=C\[Si](C)(C)C)cc1

conformer	shape	relative energy (kJ/mol)
1	C4-C5-C6-N7 -139°; C5-C6-N7-C8 122°; N7-C8-Si9-C10 63°	0.00
2	C4-C5-C6-N7 -28°; C5-C6-N7-C8 -115°; N7-C8-Si9-C10 -65°	0.09
3	C4-C5-C6-N7 -11°; C5-C6-N7-C8 -106°; N7-C8-Si9-C10 171°	0.26
4	C4-C5-C6-N7 150°; C5-C6-N7-C8 -79°; N7-C8-Si9-C10 -40°	2.40